Heats of reaction (computed, gas phase, 298.15 K, ±0.5 to 1.1 kcal/mol)

reaction	ΔH (kcal/mol)	Gibbs energy of reaction (kcal/mol)	log10 K
COCC=Cc1cccc(N)c1 + Br (hydrogen bromide) -> COCCC(Br)c1cccc(N)c1	-16.6	-5.2	3.8
O=C1C(Cc2ccccc2)CCC1C1CC1 + [H][H] (hydrogen) -> CCCC1CCC(Cc2ccccc2)C1=O	-36.4	-29.0	21.3
CC(C)c1ncccc1Cc1ncc(S(C)(=O)=O)nn1 + ClCl (chlorine) -> CC(C)c1ncccc1C(Cl)c1ncc(S(C)(=O)=O)nn1 + Cl (hydrogen chloride)	-24.9	-24.2	17.7
CSC1CN(S(C)(=O)=O)CCO1 + ClCl (chlorine) -> CSC1(Cl)CN(S(C)(=O)=O)CCO1 + Cl (hydrogen chloride)	-30.2	-29.2	21.4
NCCC=NCC=O + C (methane) -> C=NCC=O + CCCN	9.8	7.5	-5.5
NC(=O)C(CBr)C(=O)NCc1ccccc1 + O[N+](=O)[O-] (nitric acid) -> NC(=O)C(CBr)C(=O)NCc1ccc([N+](=O)[O-])cc1 + O (water)	-30.1	-28.2	20.6
CCCC(C)(C)Cl + C (methane) -> CC(C)Cl + CCCC (butane)	5.8	3.7	-2.7
NC(=O)C1CCC(CC(=O)O)C1 + ClCl (chlorine) -> NC(=O)C1CCC(C(Cl)C(=O)O)C1 + Cl (hydrogen chloride)	-24.7	-26.0	19.1
NCc1ccncc1Br + O[N+](=O)[O-] (nitric acid) -> NCc1cc([N+](=O)[O-])ncc1Br + O (water)	-28.2	-27.0	19.8
CC(C)CC(=O)C(=O)CCc1ccccc1 + C (methane) -> CC (ethane) + CCCC(=O)C(=O)CCc1ccccc1	5.1	3.6	-2.6
CNc1cccc(Cc2ccccc2)c1 + O[N+](=O)[O-] (nitric acid) -> CNc1cc(Cc2ccccc2)cc([N+](=O)[O-])c1 + O (water)	-31.8	-30.4	22.2
COP(=O)(OC)OCCCCC(F)(F)F + O (water) -> CO (methanol) + COP(=O)(O)OCCCCC(F)(F)F	3.3	2.1	-1.5